# Isomers (computed, isolated molecules, 298.15 K, ±0.009 eV)

## C10H12

isomer: enthalpy above the lowest of these (eV)
C/C=C\c1ccc(C)cc1: 0.083
C/C=C/c1ccc(C)cc1: 0.000

## C9H16N6O5S

NN[C@]12CCN(CCO)[C@]1(S(N)(=O)=O)c1nonc1CO2: 0.364
NN[C@]12CCN(CCO)[C@@]1(S(N)(=O)=O)c1nonc1CO2: 0.000

## C6H10O3

C/C=C(/O)COC(C)=O: 0.113
C/C=C(\O)COC(C)=O: 0.000